Enthalpies of homolysis of CC(C)c1cccc(C=CCc2ccccc2)c1, calculated (gas phase, 298.15 K, from a machine-learned potential, ±0.7 kcal/mol)

| bond | radicals formed | enthalpy of homolysis (kcal/mol) |
| --- | --- | --- |
| C-C | [CH3] + C[CH]c1cccc(C=CCc2ccccc2)c1 | 76.5 |
| C-C | C[CH]C + [c]1cccc(C=CCc2ccccc2)c1 | 100.6 |
| C-C | CC(C)c1c[c]ccc1 + [CH]=CCc1ccccc1 | 116.9 |
| C-C | [CH]=Cc1cccc(C(C)C)c1 + [CH2]c1ccccc1 | 89.0 |
| C-C | [CH2]C=Cc1cccc(C(C)C)c1 + [c]1ccccc1 | 83.8 |
| C-H | [CH2]C(C)c1cccc(C=CCc2ccccc2)c1 + [H] | 101.5 |
| C-H | C[C](C)c1cccc(C=CCc2ccccc2)c1 + [H] | 86.8 |
| C-H | CC(C)c1[c]ccc(C=CCc2ccccc2)c1 + [H] | 112.3 |
| C-H | CC(C)c1c[c]cc(C=CCc2ccccc2)c1 + [H] | 112.3 |
| C-H | CC(C)c1cc[c]c(C=CCc2ccccc2)c1 + [H] | 112.1 |
| C-H | CC(C)c1cccc([C]=CCc2ccccc2)c1 + [H] | 104.0 |
| C-H | CC(C)c1cccc(C=[C]Cc2ccccc2)c1 + [H] | 107.8 |
| C-H | CC(C)c1cccc(C=C[CH]c2ccccc2)c1 + [H] | 78.1 |
| C-H | CC(C)c1cccc(C=CCc2[c]cccc2)c1 + [H] | 112.7 |
| C-H | CC(C)c1cccc(C=CCc2c[c]ccc2)c1 + [H] | 112.5 |
| C-H | CC(C)c1cccc(C=CCc2cc[c]cc2)c1 + [H] | 112.8 |
| C-H | CC(C)c1[c]c(C=CCc2ccccc2)ccc1 + [H] | 110.8 |